## Conformers (computed, gas phase, atoms numbered as in the SMILES, hydrogens last, from a machine-learned potential, ±0.4 kJ/mol)

### O=C[C@H](/C=N/[C@H]1CCCCS1)Sc1cc(O)nc(OC(F)(F)F)c1

conformer: shape | energy above the lowest (kJ/mol)
- 1: O1-C2-C3-C4 135°; C2-C3-C4-N5 -27°; C4-N5-C6-C7 112°; C2-C3-S12-C13 72°; C3-S12-C13-C14 105°; N5 on C6 axial | 0.00
- 2: O1-C2-C3-C4 -124°; C2-C3-C4-N5 0°; C4-N5-C6-C7 -123°; C2-C3-S12-C13 -80°; C3-S12-C13-C14 -174°; N5 on C6 equatorial | 0.95
- 3: O1-C2-C3-C4 -124°; C2-C3-C4-N5 -8°; C4-N5-C6-C7 132°; C2-C3-S12-C13 80°; C3-S12-C13-C14 -87°; N5 on C6 equatorial | 5.01
- 4: O1-C2-C3-C4 4°; C2-C3-C4-N5 -142°; C4-N5-C6-C7 134°; C2-C3-S12-C13 76°; C3-S12-C13-C14 164°; N5 on C6 equatorial | 6.41
- 5: O1-C2-C3-C4 -132°; C2-C3-C4-N5 132°; C4-N5-C6-C7 142°; C2-C3-S12-C13 171°; C3-S12-C13-C14 44°; N5 on C6 equatorial | 11.50

### O=C[C@H](/C=N/[C@@H]1CCCCS1)Sc1cc(O)nc(OC(F)(F)F)c1

- 1: O1-C2-C3-C4 -121°; C2-C3-C4-N5 -11°; C4-N5-C6-C7 -132°; C2-C3-S12-C13 85°; C3-S12-C13-C14 109°; N5 on C6 axial | 0.00
- 2: O1-C2-C3-C4 -121°; C2-C3-C4-N5 -6°; C4-N5-C6-C7 124°; C2-C3-S12-C13 79°; C3-S12-C13-C14 -88°; N5 on C6 equatorial | 4.38
- 3: O1-C2-C3-C4 127°; C2-C3-C4-N5 -20°; C4-N5-C6-C7 -142°; C2-C3-S12-C13 80°; C3-S12-C13-C14 -62°; N5 on C6 equatorial | 6.79
- 4: O1-C2-C3-C4 126°; C2-C3-C4-N5 -21°; C4-N5-C6-C7 -142°; C2-C3-S12-C13 81°; C3-S12-C13-C14 133°; N5 on C6 equatorial | 6.85
- 5: O1-C2-C3-C4 -124°; C2-C3-C4-N5 -6°; C4-N5-C6-C7 -137°; C2-C3-S12-C13 -82°; C3-S12-C13-C14 10°; N5 on C6 equatorial | 12.33